# Computed bonds broken and formed (isolated molecules, 298.15 K, bond dissociation enthalpies in kJ/mol, machine-learned potential, ±2 kJ/mol)

C#CCN(C)C(=O)CC(C)=O + CCl -> CC(C)=O + C#CCN(C)C(=O)CCl; broken C-C in C#CCN(C)C(=O)CC(C)=O 339, C-Cl in CCl 350; formed C-C in CC(C)=O 352, C-Cl in C#CCN(C)C(=O)CCl 328; ΔH 689 - 680 = 9 kJ/mol